# Computed conformers (gas phase, atoms numbered as in the SMILES, hydrogens last, machine-learned potential, ±0.004 eV)

## CSc1cc([C@H](C)c2ccccc2)cnc1C(N)=O

conformer,shape,relative energy (eV)
1,C1-S2-C3-C4 -1°; C4-C5-C6-C7 7°; C5-C6-C8-C9 -130°; N15-C16-C17-N18 2°; C16-C17-N18-H34 -177°,0.000
2,C1-S2-C3-C4 -111°; C4-C5-C6-C7 8°; C5-C6-C8-C9 55°; N15-C16-C17-N18 -14°; C16-C17-N18-H34 11°,0.142
3,C1-S2-C3-C4 -107°; C4-C5-C6-C7 -174°; C5-C6-C8-C9 53°; N15-C16-C17-N18 -21°; C16-C17-N18-H34 171°,0.147
4,C1-S2-C3-C4 -109°; C4-C5-C6-C7 -95°; C5-C6-C8-C9 -68°; N15-C16-C17-N18 -20°; C16-C17-N18-H34 14°,0.152

## CC#C[C@H]1CC[C@H](CCO)C1

conformer,shape,relative energy (eV)
1,C6-C7-C8-C9 63°; C7-C8-C9-O10 64°; C8-C9-O10-H25 -63°,0.000
2,C6-C7-C8-C9 -179°; C7-C8-C9-O10 -62°; C8-C9-O10-H25 64°,0.002
3,C6-C7-C8-C9 62°; C7-C8-C9-O10 61°; C8-C9-O10-H25 180°,0.010
4,C6-C7-C8-C9 63°; C7-C8-C9-O10 -180°; C8-C9-O10-H25 -60°,0.013
5,C6-C7-C8-C9 63°; C7-C8-C9-O10 177°; C8-C9-O10-H25 179°,0.014

## CC#C[C@H]1CC[C@@H](CCO)C1

conformer,shape,relative energy (eV)
1,C6-C7-C8-C9 59°; C7-C8-C9-O10 71°; C8-C9-O10-H25 -85°,0.000
2,C6-C7-C8-C9 178°; C7-C8-C9-O10 61°; C8-C9-O10-H25 179°,0.041
3,C6-C7-C8-C9 -64°; C7-C8-C9-O10 -59°; C8-C9-O10-H25 -63°,0.052
4,C6-C7-C8-C9 -64°; C7-C8-C9-O10 -60°; C8-C9-O10-H25 -63°,0.052
5,C6-C7-C8-C9 -180°; C7-C8-C9-O10 176°; C8-C9-O10-H25 60°,0.061

## O=C(c1ccccc1S)[C@H]1CCCNC1

conformer,shape,relative energy (eV)
1,O1-C2-C3-C4 -148°; C7-C8-S9-H20 160°; O1-C2-C10-C11 -120°; C2 on C10 axial,0.000
2,O1-C2-C3-C4 -160°; C7-C8-S9-H20 169°; O1-C2-C10-C11 -37°; C2 on C10 equatorial,0.023
3,O1-C2-C3-C4 74°; C7-C8-S9-H20 -139°; O1-C2-C10-C11 -107°; C2 on C10 axial,0.114
4,O1-C2-C3-C4 -41°; C7-C8-S9-H20 15°; O1-C2-C10-C11 -56°; C2 on C10 axial,0.143

## CNc1c(F)ccnc1/N=N/c1nnc(/C=N/O)[nH]1

conformer,shape,relative energy (eV)
1,C1-N2-C3-C4 -34°; N8-C9-N10-N11 -11°; N10-N11-C12-N13 -2°; N14-C15-C16-N17 180°; C16-N17-O18-H27 180°,0.000
2,C1-N2-C3-C4 -41°; N8-C9-N10-N11 -22°; N10-N11-C12-N13 175°; N14-C15-C16-N17 180°; C16-N17-O18-H27 180°; hydrogen bond N2-H···N10 2.22 Å,0.006
3,C1-N2-C3-C4 176°; N8-C9-N10-N11 3°; N10-N11-C12-N13 2°; N14-C15-C16-N17 179°; C16-N17-O18-H27 180°,0.019

## CNc1c(F)ccnc1/N=N/c1nnc(/C=N\O)[nH]1

conformer,shape,relative energy (eV)
1,C1-N2-C3-C4 -4°; N8-C9-N10-N11 -180°; N10-N11-C12-N13 180°; N14-C15-C16-N17 -180°; C16-N17-O18-H27 -180°; hydrogen bond N2-H···N11 1.84 Å,0.000
2,C1-N2-C3-C4 -32°; N8-C9-N10-N11 -9°; N10-N11-C12-N13 1°; N14-C15-C16-N17 180°; C16-N17-O18-H27 -180°; hydrogen bond N19-H···O18 2.14 Å,0.203
3,C1-N2-C3-C4 -41°; N8-C9-N10-N11 -22°; N10-N11-C12-N13 175°; N14-C15-C16-N17 180°; C16-N17-O18-H27 -179°; hydrogen bond N2-H···N10 2.22 Å; hydrogen bond N19-H···O18 2.14 Å,0.215
4,C1-N2-C3-C4 177°; N8-C9-N10-N11 0°; N10-N11-C12-N13 -1°; N14-C15-C16-N17 180°; C16-N17-O18-H27 -180°; hydrogen bond N19-H···O18 2.14 Å,0.222